## Reaction thermochemistry, calculated (gas phase, 298.15 K, ±0.03 eV)

reaction	type	heat of reaction (eV)
O=[N+]([O-])CBc1ccc([N+](=O)[O-])cc1 + chlorine (ClCl) → O=[N+]([O-])CBc1ccc([N+](=O)[O-])c(Cl)c1 + hydrogen chloride (Cl)	chlorination of the aromatic ring	-0.945
O=[N+]([O-])CBc1ccc([N+](=O)[O-])cc1 + 3 hydrogen ([H][H]) → Nc1ccc(BC[N+](=O)[O-])cc1 + 2 water (O)	reduction of the nitro group with hydrogen	-4.986
O=[N+]([O-])CBc1ccc([N+](=O)[O-])cc1 + chlorine (ClCl) → O=[N+]([O-])CBc1ccc([N+](=O)[O-])cc1Cl + hydrogen chloride (Cl)	chlorination of the aromatic ring	-1.172
O=[N+]([O-])CBc1ccc([N+](=O)[O-])cc1 + chlorine (ClCl) → O=[N+]([O-])c1ccc(BC(Cl)[N+](=O)[O-])cc1 + hydrogen chloride (Cl)	chlorination of a saturated carbon	-1.010
O=[N+]([O-])CBc1ccc([N+](=O)[O-])cc1 + nitric acid (O[N+](=O)[O-]) → O=[N+]([O-])CBc1ccc([N+](=O)[O-])c([N+](=O)[O-])c1 + water (O)	nitration of the aromatic ring with nitric acid	-0.778
O=[N+]([O-])CBc1ccc([N+](=O)[O-])cc1 + 3 hydrogen ([H][H]) → NCBc1ccc([N+](=O)[O-])cc1 + 2 water (O)	reduction of the nitro group with hydrogen	-4.378
O=[N+]([O-])CBc1ccncc1 + chlorine (ClCl) → O=[N+]([O-])CBc1ccncc1Cl + hydrogen chloride (Cl)	chlorination of the aromatic ring	-1.220
O=[N+]([O-])CBc1ccncc1 + chlorine (ClCl) → O=[N+]([O-])CBc1ccnc(Cl)c1 + hydrogen chloride (Cl)	chlorination of the aromatic ring	-1.304
O=[N+]([O-])CBc1ccncc1 + chlorine (ClCl) → O=[N+]([O-])C(Cl)Bc1ccncc1 + hydrogen chloride (Cl)	chlorination of a saturated carbon	-1.014
O=[N+]([O-])CBc1ccncc1 + 3 hydrogen ([H][H]) → NCBc1ccncc1 + 2 water (O)	reduction of the nitro group with hydrogen	-4.382
O=[N+]([O-])CBc1ccncc1 + nitric acid (O[N+](=O)[O-]) → O=[N+]([O-])CBc1ccnc([N+](=O)[O-])c1 + water (O)	nitration of the aromatic ring with nitric acid	-1.181
O=[N+]([O-])c1ccc(BCCl)cc1 + chlorine (ClCl) → O=[N+]([O-])c1ccc(BCCl)c(Cl)c1 + hydrogen chloride (Cl)	chlorination of the aromatic ring	-1.158
O=[N+]([O-])c1ccc(BCCl)cc1 + chlorine (ClCl) → O=[N+]([O-])c1ccc(BC(Cl)Cl)cc1 + hydrogen chloride (Cl)	chlorination of a saturated carbon	-1.127
O=[N+]([O-])c1ccc(BCCl)cc1 + nitric acid (O[N+](=O)[O-]) → O=[N+]([O-])c1ccc(BCCl)cc1[N+](=O)[O-] + water (O)	nitration of the aromatic ring with nitric acid	-0.833
O=[N+]([O-])c1ccc(BCCl)cc1 + water (O) → O=[N+]([O-])c1ccc(BCO)cc1 + hydrogen chloride (Cl)	exchange of chlorine for hydroxyl	0.361
O=[N+]([O-])c1ccc(BCCl)cc1 + 3 hydrogen ([H][H]) → Nc1ccc(BCCl)cc1 + 2 water (O)	reduction of the nitro group with hydrogen	-4.895
O=[N+]([O-])c1ccc(BCCl)cc1 + chlorine (ClCl) → O=[N+]([O-])c1ccc(BCCl)cc1Cl + hydrogen chloride (Cl)	chlorination of the aromatic ring	-0.969